**Isomers (computed, isolated molecules, 298.15 K)**

C12H14OS (±0.2 kcal/mol)

isomer	enthalpy above the lowest of these (kcal/mol)
CSC/C=C\c1cccc(C(C)=O)c1	1.7
CSC/C=C/c1cccc(C(C)=O)c1	0.0

C5H6N2O4 (±0.2 kcal/mol)

isomer	enthalpy above the lowest of these (kcal/mol)
NC(=O)[C@@H]1NC(=O)[C@H]1C(=O)O	0.5
NC(=O)[C@@H]1NC(=O)[C@@H]1C(=O)O	0.0

C15H29N3O4S (±0.3 kcal/mol)

isomer	enthalpy above the lowest of these (kcal/mol)
CS(=O)(=O)[C@@H]1[C@@H]2CNC[C@]2(O)CC[C@]1(NO)NC1CCCCC1	1.2
CS(=O)(=O)[C@@H]1[C@@H]2CNC[C@@]2(O)CC[C@]1(NO)NC1CCCCC1	1.1
CS(=O)(=O)[C@@H]1[C@@H]2CNC[C@@]2(O)CC[C@@]1(NO)NC1CCCCC1	5.0
CS(=O)(=O)[C@@H]1[C@@H]2CNC[C@]2(O)CC[C@@]1(NO)NC1CCCCC1	0.0

C7H4F5NOS (±0.7 kcal/mol)

isomer	enthalpy above the lowest of these (kcal/mol)
FC(F)(F)OC(F)(F)[C@@H]1Cc2ncsc21	18.3
FC(F)c1c(S)cncc1OC(F)(F)F	0.0

C10H14FNO2S (±0.2 kcal/mol)

isomer	enthalpy above the lowest of these (kcal/mol)
C#CC[C@@](C)(F)[C@@]1(N)C[C@@H](C=O)OCS1	0.0
C#CC[C@@](C)(F)[C@]1(N)C[C@H](C=O)OCS1	0.1
C#CC[C@@](C)(F)[C@]1(N)C[C@@H](C=O)OCS1	2.3
C#CC[C@@](C)(F)[C@@]1(N)C[C@H](C=O)OCS1	0.9

C7H12O2 (±0.19 kcal/mol)

isomer	enthalpy above the lowest of these (kcal/mol)
CC[C@@H]1CO[C@@H]1C(C)=O	0.5
CC[C@@H]1CO[C@H]1C(C)=O	0.0